**Geometry and vibrations, computed (isolated molecules, Å, at the energy minimum)**

**Cc1ccc(C[C@@H](CC=O)c2ccncc2)cc1, C16H17NO**

Harmonic vibrations (cm^-1): 22, 27, 33, 44, 60, 65, 94, 141, 149, 177, 217, 249, 279, 309, 371, 383, 385, 414, 415, 491, 534, 562, 579, 651, 676, 695, 708, 729, 761, 774, 813, 822, 837, 853, 856, 883, 922, 951, 965, 974, 981, 986, 1003, 1009, 1012, 1041, 1065, 1085, 1093, 1099, 1120, 1130, 1177, 1203, 1218, 1233, 1242, 1245, 1249, 1265, 1303, 1326, 1340, 1348, 1358, 1369, 1410, 1418, 1420, 1445, 1447, 1454, 1489, 1497, 1502, 1532, 1556, 1608, 1623, 1648, 1666, 1780, 2929, 3019, 3034, 3038, 3053, 3066, 3098, 3104, 3127, 3162, 3164, 3167, 3171, 3178, 3182, 3186, 3191
Zero-point energy: 182.6 kcal/mol
Entropy at 298.15 K (vibrations below 60 cm^-1 counted as 60): 555.3 J/(mol K)
Rotational constants (GHz): 0.491, 0.337, 0.223

35
C16H17NO
H -0.704 -5.160 0.578
H 2.545 -1.126 -0.533
N -3.628 1.435 -0.476
C 2.221 -0.133 -0.242
C -2.730 -0.407 0.782
H -0.942 0.115 -2.022
C -1.725 -0.624 -0.159
C -1.706 0.222 -1.263
C 1.130 0.005 0.615
C -0.316 -4.182 0.242
H 1.069 3.397 0.771
C 2.894 0.983 -0.724
H 3.739 0.853 -1.387
H 1.068 -2.028 1.257
H -4.427 0.798 1.306
C 1.402 2.407 0.486
H -2.808 -1.020 1.671
C -2.664 1.222 -1.376
O 0.782 -4.101 -0.253
H -0.140 -1.810 -0.914
C -0.665 -1.677 0.033
H -0.125 1.422 1.624
C -1.257 -3.023 0.433
H -1.583 -3.032 1.478
C -3.644 0.619 0.581
C 0.729 1.291 0.971
H -2.656 1.890 -2.228
H 4.054 3.737 -0.178
C 3.245 3.477 -0.861
H -0.147 -0.993 2.012
H 3.685 3.291 -1.839
C 2.495 2.271 -0.367
C 0.372 -1.208 1.075
H 2.588 4.341 -0.940
H -2.154 -3.252 -0.153

**C/C(Br)=C/O, C3H5BrO**

Harmonic vibrations (cm^-1): 203, 203, 270, 284, 401, 522, 532, 587, 875, 998, 1072, 1128, 1196, 1294, 1396, 1425, 1477, 1505, 1732, 3037, 3109, 3122, 3208, 3742
Zero-point energy: 47.6 kcal/mol
Entropy at 298.15 K (vibrations below 60 cm^-1 counted as 60): 328.1 J/(mol K)
Rotational constants (GHz): 4.140, 2.594, 1.611

10
C3H5BrO
C -0.125 0.051 0.249
O -1.057 1.629 -1.305
H 0.220 -1.934 0.964
H 1.345 -1.376 -0.282
C -0.244 0.611 -0.956
H 0.353 0.250 -1.781
C 0.782 -1.075 0.601
H -1.560 1.894 -0.524
H 1.488 -0.783 1.378
Br -1.202 0.734 1.657

**C#CC/C=C/C(=C)B(O)O, C7H9BO2**

Harmonic vibrations (cm^-1): 37, 50, 87, 118, 161, 230, 237, 307, 323, 340, 388, 474, 527, 550, 578, 615, 646, 656, 695, 702, 740, 846, 928, 954, 964, 1006, 1015, 1025, 1042, 1097, 1211, 1254, 1298, 1334, 1348, 1387, 1436, 1462, 1474, 1635, 1693, 2178, 3034, 3085, 3124, 3131, 3155, 3232, 3465, 3857, 3863
Zero-point energy: 92.9 kcal/mol
Entropy at 298.15 K (vibrations below 60 cm^-1 counted as 60): 433.2 J/(mol K)
Rotational constants (GHz): 2.473, 0.582, 0.531

19
C7H9BO2
C -2.331 0.185 -0.556
H 3.791 1.457 0.943
H 1.034 1.865 -0.850
H -2.612 1.018 -1.206
O 3.372 0.599 0.853
C 0.023 -0.661 -0.548
B 2.222 0.680 0.130
C -0.872 0.275 -0.206
C 2.155 -1.788 -0.302
H -4.475 0.287 2.495
H -0.333 -1.534 -1.088
O 1.824 1.911 -0.310
H 1.690 -2.718 -0.611
H -2.520 -0.732 -1.113
C 1.453 -0.644 -0.217
H -0.575 1.134 0.387
C -3.185 0.222 0.633
H 3.207 -1.814 -0.058
C -3.868 0.259 1.624

**C#CC/C=C\C(=C)B(O)O, C7H9BO2**

Harmonic vibrations (cm^-1): 32, 56, 61, 140, 167, 201, 286, 310, 342, 382, 437, 465, 527, 551, 605, 618, 650, 654, 675, 718, 741, 807, 924, 950, 966, 977, 998, 1012, 1037, 1056, 1198, 1238, 1285, 1317, 1380, 1411, 1437, 1461, 1482, 1632, 1693, 2173, 3047, 3099, 3130, 3141, 3173, 3232, 3463, 3845, 3860
Zero-point energy: 93.0 kcal/mol
Entropy at 298.15 K (vibrations below 60 cm^-1 counted as 60): 430.1 J/(mol K)
Rotational constants (GHz): 2.030, 0.925, 0.696

19
C7H9BO2
H -1.128 1.312 1.905
H -1.082 -0.823 3.249
C -0.278 1.013 -2.376
H 0.298 -2.002 2.889
C -1.088 0.258 -1.418
C -1.279 1.028 -0.138
H 2.557 -2.335 0.348
H -0.625 -0.710 -1.232
C -0.840 0.674 1.077
C 0.408 1.665 -3.122
O 1.760 -2.189 0.862
B 1.230 -0.959 0.608
H 1.009 2.227 -3.794
H 1.437 0.671 -0.474
H -1.858 1.939 -0.230
C -0.286 -1.144 2.588
H -2.065 0.059 -1.862
C -0.031 -0.509 1.430
O 1.861 -0.175 -0.310

**FC(F)(F)c1ccc(C2=C[C@@H]2c2cccs2)cc1, C14H9F3S**

Harmonic vibrations (cm^-1): 4, 25, 31, 36, 70, 111, 159, 176, 190, 238, 289, 340, 383, 400, 410, 437, 485, 512, 517, 553, 586, 598, 609, 638, 656, 668, 704, 710, 718, 763, 765, 790, 837, 855, 863, 870, 897, 912, 980, 994, 1000, 1037, 1048, 1059, 1088, 1096, 1119, 1129, 1178, 1198, 1208, 1220, 1242, 1253, 1326, 1338, 1340, 1357, 1406, 1440, 1488, 1549, 1578, 1620, 1663, 1806, 3091, 3193, 3194, 3205, 3212, 3216, 3222, 3255, 3280
Zero-point energy: 119.3 kcal/mol
Entropy at 298.15 K (vibrations below 60 cm^-1 counted as 60): 526.9 J/(mol K)
Rotational constants (GHz): 0.937, 0.154, 0.146

27
C14H9F3S
C -4.617 -0.397 0.854
H -4.042 -1.747 -0.811
C 0.809 0.216 -0.742
C 1.916 1.038 -0.974
F 5.189 -1.375 0.788
C 3.094 0.838 -0.272
C -3.845 -0.841 -0.257
C -4.155 0.778 1.369
C 3.167 -0.183 0.672
H -1.955 -1.024 -2.248
H 2.138 -1.790 1.653
H 3.950 1.471 -0.449
C -0.422 0.413 -1.468
C 2.072 -1.005 0.914
F 5.212 0.662 1.478
S -2.786 1.353 0.511
H 0.032 -1.432 0.386
F 4.243 -0.866 2.650
H -1.366 1.932 -2.913
H -4.544 1.338 2.202
C -1.812 -0.131 -1.644
H -5.472 -0.924 1.248
C -2.816 0.005 -0.565
C 0.895 -0.806 0.206
C -1.186 1.084 -2.279
C 4.453 -0.436 1.401
H 1.846 1.830 -1.707

**CC(C)(C)c1ccncc1C(C)(C)C, C13H21N**

Harmonic vibrations (cm^-1): 41, 42, 129, 161, 169, 178, 241, 248, 260, 283, 300, 304, 326, 344, 351, 378, 414, 420, 429, 436, 488, 512, 543, 553, 588, 601, 695, 753, 788, 843, 847, 869, 937, 940, 942, 949, 956, 962, 975, 995, 1043, 1048, 1050, 1054, 1086, 1114, 1172, 1188, 1204, 1238, 1238, 1253, 1256, 1277, 1285, 1340, 1398, 1400, 1401, 1407, 1431, 1439, 1448, 1482, 1488, 1494, 1494, 1502, 1508, 1510, 1513, 1526, 1528, 1536, 1546, 1552, 1580, 1632, 3035, 3035, 3037, 3037, 3042, 3044, 3100, 3100, 3101, 3102, 3113, 3114, 3124, 3124, 3170, 3172, 3175, 3202, 3227, 3250, 3256
Zero-point energy: 197.9 kcal/mol
Entropy at 298.15 K (vibrations below 60 cm^-1 counted as 60): 488.2 J/(mol K)
Rotational constants (GHz): 0.826, 0.683, 0.449

35
C13H21N
H 1.478 -2.964 0.753
H -0.813 -1.682 -1.884
H -2.087 2.915 0.998
C 1.462 -1.873 0.754
H 2.718 0.152 -1.718
H 3.071 2.538 -1.772
H 1.686 -3.014 -1.688
H 2.487 -1.520 0.863
H -1.257 -1.780 -0.187
H -1.013 -1.241 1.494
C -0.473 -1.999 -0.897
C 0.885 -1.363 -0.578
H 0.905 -1.538 1.622
H 1.564 -1.545 -2.657
H -0.351 -3.083 -0.922
C 2.210 2.134 -1.254
H 2.866 -1.743 -1.470
H -0.529 -0.002 2.640
C 0.897 0.188 -0.566
C -1.261 -0.262 1.875
H -1.031 2.413 2.329
C -2.444 0.600 -0.211
C -1.793 2.077 1.626
H -2.244 -0.231 -0.876
C -1.329 0.849 0.817
H -0.291 3.208 0.408
H -2.674 1.786 2.200
C 1.814 -1.932 -1.669
H -2.571 1.491 -0.828
C 1.994 0.769 -1.216
C 0.007 1.110 0.073
C 0.346 2.470 -0.048
H -3.388 0.409 0.304
N 1.393 3.003 -0.676
H -2.234 -0.339 2.361